## Calculated conformers (isolated molecules, atoms numbered as in the SMILES, hydrogens last, from a machine-learned potential, ±0.4 kJ/mol)

### CC[C@@H](C)OC(=O)CF

conformer	shape	ΔE (kJ/mol)
1	C1-C2-C3-C4 178°; C2-C3-O5-C6 155°; C3-O5-C6-O7 -1°; O5-C6-C8-F9 0°	0.0
2	C1-C2-C3-C4 177°; C2-C3-O5-C6 155°; C3-O5-C6-O7 -1°; O5-C6-C8-F9 180°	0.1
3	C1-C2-C3-C4 66°; C2-C3-O5-C6 84°; C3-O5-C6-O7 0°; O5-C6-C8-F9 180°	2.2
4	C1-C2-C3-C4 65°; C2-C3-O5-C6 155°; C3-O5-C6-O7 -1°; O5-C6-C8-F9 179°	2.4
5	C1-C2-C3-C4 -58°; C2-C3-O5-C6 155°; C3-O5-C6-O7 -1°; O5-C6-C8-F9 -1°	3.3

### CCO[C@@H]1CCc2cnncc2C[C@@]2(C(C)C)CCCN[C@H]12

conformer	shape	ΔE (kJ/mol)
1	C1-C2-O3-C4 -178°; C2-O3-C4-C5 -84°; C13-C14-C15-C16 80°; C13 on C14 equatorial; C15 on C14 axial; C4 on C22 equatorial	0.0
2	C1-C2-O3-C4 -66°; C2-O3-C4-C5 -68°; C13-C14-C15-C16 79°; C13 on C14 equatorial; C15 on C14 axial; C4 on C22 equatorial	7.7
3	C1-C2-O3-C4 -177°; C2-O3-C4-C5 -79°; C13-C14-C15-C16 -142°; C13 on C14 equatorial; C15 on C14 axial; C4 on C22 equatorial	15.5
4	C1-C2-O3-C4 -178°; C2-O3-C4-C5 -91°; C13-C14-C15-C16 57°	18.6
5	C1-C2-O3-C4 -73°; C2-O3-C4-C5 -71°; C13-C14-C15-C16 -146°; C13 on C14 equatorial; C15 on C14 axial; C4 on C22 equatorial	22.4

### C=C(CO/C=C/Br)CC(C)=O

conformer	shape	ΔE (kJ/mol)
1	C1-C2-C3-O4 146°; C2-C3-O4-C5 -72°; C3-O4-C5-C6 2°; C1-C2-C8-C9 120°; C2-C8-C9-C10 166°	0.0
2	C1-C2-C3-O4 133°; C2-C3-O4-C5 178°; C3-O4-C5-C6 1°; C1-C2-C8-C9 119°; C2-C8-C9-C10 172°	0.3
3	C1-C2-C3-O4 127°; C2-C3-O4-C5 178°; C3-O4-C5-C6 0°; C1-C2-C8-C9 115°; C2-C8-C9-C10 175°	0.4
4	C1-C2-C3-O4 -2°; C2-C3-O4-C5 -179°; C3-O4-C5-C6 0°; C1-C2-C8-C9 106°; C2-C8-C9-C10 -91°	2.8